Distorted molecules: computed positions (Å) and forces (eV/Å, ±0.009); atoms in the order of the SMILES, hydrogens last

O=C[C@H]1CC[C@@H](S)C1=O:

Energy above the relaxed shape: 2.390 eV

atom x y z Fx Fy Fz
O1 1.057 -2.510 0.286 1.939 -0.963 0.594
C2 -0.062 -2.153 0.208 -2.985 0.836 -2.499
C3 -0.565 -0.767 0.663 1.213 -2.877 3.132
C4 0.746 -0.030 1.306 -9.203 4.225 -0.658
C5 1.019 0.877 0.175 5.922 1.332 -1.906
C6 -0.210 1.270 -0.614 -0.801 -0.995 1.397
S7 0.101 1.764 -2.231 0.717 0.796 -2.004
C8 -1.079 -0.018 -0.555 9.231 3.615 7.685
O9 -1.993 -0.320 -1.082 -9.607 -2.823 -6.793
H10 -0.826 -2.715 -0.474 0.805 0.426 1.230
H11 -1.439 -1.076 1.396 1.532 1.094 -1.354
H12 0.239 0.634 2.145 1.077 -1.077 -1.322
H13 1.396 -0.577 1.779 3.814 -3.179 1.644
H14 1.685 1.767 0.540 -1.492 -1.180 -0.784
H15 1.816 0.354 -0.574 -1.944 0.875 1.389
H16 -0.754 2.035 -0.055 -0.186 -0.057 0.059
H17 -1.136 1.603 -2.722 -0.031 -0.045 0.191

C=C[C@H](Cl)C[C@@H](C=C)c1ccco1:

Energy above the relaxed shape: 0.244 eV

atom x y z Fx Fy Fz
C1 -2.130 -2.095 0.659 0.017 0.016 -0.042
C2 -1.274 -2.228 -0.353 0.278 0.062 0.012
C3 -0.980 -1.136 -1.323 0.410 0.608 -0.469
Cl4 -1.416 -1.704 -2.979 -0.115 -0.066 -0.074
C5 0.495 -0.661 -1.397 -0.677 -4.140 4.179
C6 0.929 -0.104 0.005 0.051 0.424 -0.766
C7 2.375 0.303 -0.081 0.007 0.019 0.113
C8 3.350 -0.264 0.626 0.020 0.015 -0.015
C9 0.064 1.053 0.378 0.040 -0.012 0.074
C10 -0.676 1.350 1.475 -0.005 0.007 -0.015
C11 -1.302 2.614 1.213 0.001 -0.009 0.003
C12 -0.894 2.983 -0.023 -0.005 0.029 -0.018
O13 -0.060 2.044 -0.552 -0.002 -0.001 0.008
H14 -2.674 -1.173 0.810 0.002 0.005 0.008
H15 -2.306 -2.903 1.354 -0.010 -0.001 -0.020
H16 -0.733 -3.156 -0.504 -0.006 -0.006 0.007
H17 -1.622 -0.278 -1.132 -0.075 -0.034 0.014
H18 0.638 0.005 -2.133 0.463 2.378 -2.580
H19 1.106 -1.588 -1.551 -0.309 0.859 -0.223
H20 0.819 -0.846 0.797 -0.077 -0.137 -0.225
H21 2.603 1.101 -0.779 0.003 0.004 -0.001
H22 4.377 0.054 0.521 -0.006 -0.010 0.007
H23 3.142 -1.059 1.330 0.001 -0.006 0.002
H24 -0.764 0.742 2.358 -0.002 -0.001 0.005
H25 -1.963 3.165 1.856 -0.004 0.010 0.005
H26 -1.091 3.838 -0.643 0.002 -0.013 0.009

N[C@H](C(=O)NCCF)c1ccc([N+](=O)[O-])cc1:

Energy above the relaxed shape: 6.024 eV

atom x y z Fx Fy Fz
N1 -1.565 0.391 2.034 -2.958 -1.670 3.524
C2 -0.199 0.711 1.691 -2.178 -3.603 1.066
C3 -0.086 1.768 0.752 -2.438 3.533 -5.500
O4 0.947 2.311 0.426 0.717 0.085 0.698
N5 -1.303 2.118 0.020 0.224 -1.512 1.200
C6 -1.394 2.989 -1.284 -1.042 7.417 15.208
C7 -1.056 2.353 -2.287 3.353 -8.579 -16.884
F8 -1.999 1.162 -2.625 1.275 2.097 0.875
C9 0.333 -0.604 1.040 2.714 4.124 1.693
C10 -0.405 -1.548 0.428 0.214 -1.015 -0.502
C11 0.137 -2.643 -0.227 5.773 2.403 2.462
C12 1.593 -2.791 -0.149 -3.803 4.610 3.346
N13 2.207 -3.857 -0.771 -3.985 -3.345 -1.654
O14 3.367 -3.803 -0.802 4.950 -0.563 -0.514
O15 1.502 -4.823 -1.287 1.329 2.495 1.336
C16 2.383 -1.752 0.687 -0.197 -1.102 -4.524
C17 1.740 -0.536 1.096 0.633 -5.693 -1.326
H18 -1.628 -0.525 2.712 0.538 2.926 -2.299
H19 -2.140 1.101 2.590 1.600 -0.914 -1.155
H20 0.385 0.944 2.532 1.101 0.231 1.071
H21 -2.065 1.405 0.192 1.143 1.337 -0.555
H22 -2.406 3.382 -1.172 0.295 0.323 -0.584
H23 -0.521 3.843 -1.055 -2.416 -1.862 -0.734
H24 -0.085 1.872 -2.443 -0.116 -0.049 1.327
H25 -1.018 2.907 -3.368 -0.837 -0.573 2.591
H26 -1.435 -1.444 0.490 -1.775 0.172 -0.146
H27 -0.416 -3.332 -0.670 -2.312 -2.884 -2.024
H28 3.490 -1.820 0.376 -1.650 0.167 1.446
H29 2.432 0.128 1.525 -0.150 1.442 0.557